## Enthalpies of isomers (calculated, gas phase, 298.15 K)

### C11H19N3 (±0.6 kcal/mol)

isomer: enthalpy above the lowest of these (kcal/mol)
- C#C[C@@H]1CC[C@H]2CCCC[C@]2(NN)N1: 63.9
- CC(C)(C)[N@@]1[C@@H]2CCN[C@@H](C#N)C[C@@H]21: 40.6
- CC(C)c1ccccc1N(C)CNN: 39.8
- C=CC[C@@](C)(CN(C)C)n1ccnc1: 37.7
- c1nc(CC[C@@H]2CCCNCC2)c[nH]1: 16.8
- Cc1nc(N(C)C)cc(C(C)(C)C)n1: 0.0

### C7H14BrF2N3O (±0.2 kcal/mol)

- CO[C@@H]1[C@@H](Br)[C@H](NN)NC[C@@H]1C(F)F: 4.7
- CO[C@@H]1[C@H](Br)[C@@H](NN)NC[C@@H]1C(F)F: 1.5
- CO[C@@H]1[C@@H](Br)[C@@H](NN)NC[C@H]1C(F)F: 0.3
- CO[C@@H]1[C@@H](Br)[C@@H](NN)NC[C@@H]1C(F)F: 0.0

### C23H32O (±1 kcal/mol)

- COc1cccc(C#C[C@@H]2CCCCC[C@H]3CCCCCC[C@H]32)c1: 60.7
- C[C@@H]([C@@H]1CC[C@@H]2CC[C@H]3CCOC[C@@H]3[C@@H]2C1)[C@H]1Cc2ccccc21: 22.6
- CCc1c(C(C)C)ccc2ccc(CCC[C@@H]3CCCOC3)cc12: 0.0

### C6H10N2O3 (±0.2 kcal/mol)

- NC/C=N\OC(=O)C[C@@H]1CO1: 1.2
- NC/C=N/OC(=O)C[C@@H]1CO1: 0.0

### C14H19NO2 (±0.7 kcal/mol)

- C=C[C@@H](OC(=O)Cc1ccc(C)cc1)N(C)C: 37.7
- C=C[C@@H](OC(=O)Cc1ccncc1)C(C)(C)C: 30.1
- C=C[C@@H](OC(=O)CC(C)C)c1ccc(N)cc1: 24.7
- CC(=O)O[C@H]1CC[C@H](c2ccc(N)cc2)CC1: 3.8
- N[C@@H]1C[C@H](Cc2ccccc2)CC[C@H]1C(=O)O: 0.0

### C5H6N2OS (±0.4 kcal/mol)

- COc1cnc(S)nc1: 13.0
- COc1ncc(S)cn1: 5.5
- OCc1ncc(S)cn1: 4.4
- CSc1ncc(O)cn1: 3.4
- COc1ccnc(S)n1: 0.0